Reaction enthalpies from bond strengths (calculated, isolated molecules, 298.15 K, bond dissociation enthalpies in kJ/mol, from a machine-learned potential, ±2 kJ/mol):

CC#CCC(N)C(F)(F)F + BrBr (bromine) -> NBr + CC#CCC(Br)C(F)(F)F
Broken: N-C in CC#CCC(N)C(F)(F)F 372.6, Br-Br in BrBr (bromine) 192.5
Formed: N-Br in NBr 217.8, C-Br in CC#CCC(Br)C(F)(F)F 285.5
ΔH = 565.1 - 503.3 = 61.8 kJ/mol

CC(=O)C(N)CS + Cl (hydrogen chloride) -> NCl + CC(=O)CCS
Broken: N-C in CC(=O)C(N)CS 328.1, Cl-H in Cl (hydrogen chloride) 431.1
Formed: N-Cl in NCl 256.4, C-H in CC(=O)CCS 383.6
ΔH = 759.2 - 640.0 = 119.2 kJ/mol

CC(=O)C(N)Cc1ccc(Cl)cc1 + Cl (hydrogen chloride) -> NC(Cl)Cc1ccc(Cl)cc1 + CC=O (acetaldehyde)
Broken: C-C in CC(=O)C(N)Cc1ccc(Cl)cc1 318.8, Cl-H in Cl (hydrogen chloride) 431.1
Formed: C-Cl in NC(Cl)Cc1ccc(Cl)cc1 346.2, C-H in CC=O (acetaldehyde) 372.9
ΔH = 749.9 - 719.1 = 30.8 kJ/mol

CC(=O)CC(C)N + N (ammonia) -> CC(=O)CC(C)NN + [H][H] (hydrogen)
Broken: N-H in CC(=O)CC(C)N 424.9, N-H in N (ammonia) 448.6
Formed: N-N in CC(=O)CC(C)NN 266.6, H-H in [H][H] (hydrogen) 435.4
ΔH = 873.5 - 702.0 = 171.5 kJ/mol

CC(=O)CC(N)CCc1ccccc1 + OO (hydrogen peroxide) -> CC(=O)CC(N)CO + OCc1ccccc1 (benzyl alcohol)
Broken: C-C in CC(=O)CC(N)CCc1ccccc1 324.7, O-O in OO (hydrogen peroxide) 209.5
Formed: C-O in CC(=O)CC(N)CO 404.8, C-O in OCc1ccccc1 (benzyl alcohol) 340.2
ΔH = 534.2 - 745.0 = -210.8 kJ/mol